Bond strengths of O=[N+]([O-])c1cocn1 (calculated, gas phase, 298.15 K, machine-learned potential, ±0.02 eV):

bond: radicals formed | bond dissociation enthalpy (eV)
C-H: O=[N+]([O-])c1[c]ocn1 + [H] (hydrogen atom) | 5.377
C-H: O=[N+]([O-])c1co[c]n1 + [H] (hydrogen atom) | 5.227
C-N: O=[N+][O-] + [c]1cocn1 | 3.197